Vibrations (computed, gas phase, harmonic)

CSCNC(=O)Cc1ccc(N)cc1, C10H14N2OS:

Frequencies (harmonic, cm-1): 9, 29, 48, 61, 69, 100, 160, 178, 221, 283, 289, 295, 324, 359, 397, 414, 420, 510, 526, 557, 617, 622, 640, 654, 714, 737, 767, 803, 832, 834, 849, 870, 935, 955, 961, 974, 977, 1034, 1046, 1091, 1109, 1144, 1200, 1203, 1234, 1250, 1282, 1309, 1328, 1334, 1341, 1358, 1363, 1462, 1465, 1472, 1473, 1486, 1550, 1561, 1631, 1658, 1676, 1737, 3049, 3060, 3077, 3108, 3138, 3145, 3152, 3166, 3168, 3183, 3185, 3569, 3614, 3672
Zero-point energy: 144.5 kcal/mol
Entropy at 298.15 K (vibrations below 60 cm^-1 counted as 60): 513.7 J/(mol K)
Rotational constants (GHz): 0.975, 0.326, 0.283

CCO[C@@H]1COC[C@@](C)(/N=C\c2nc(N)n[nH]2)[C@@H](SC(C)=O)C1, C14H23N5O3S:

Frequencies (harmonic, cm-1): 24, 29, 41, 45, 60, 74, 83, 96, 101, 111, 127, 132, 157, 178, 207, 223, 225, 262, 266, 285, 294, 303, 320, 343, 351, 362, 373, 406, 411, 431, 447, 473, 489, 506, 540, 573, 584, 597, 604, 625, 639, 662, 736, 753, 758, 763, 782, 807, 862, 867, 891, 893, 910, 924, 978, 984, 991, 996, 1024, 1026, 1029, 1046, 1083, 1101, 1106, 1122, 1138, 1144, 1152, 1157, 1167, 1185, 1194, 1210, 1216, 1244, 1269, 1302, 1318, 1326, 1331, 1336, 1357, 1377, 1390, 1395, 1395, 1398, 1410, 1414, 1421, 1428, 1438, 1476, 1478, 1483, 1489, 1496, 1497, 1501, 1506, 1509, 1518, 1519, 1569, 1583, 1656, 1710, 1719, 3007, 3015, 3018, 3026, 3042, 3053, 3055, 3056, 3082, 3092, 3096, 3105, 3106, 3112, 3119, 3131, 3133, 3138, 3148, 3158, 3563, 3581, 3690
Zero-point energy: 239.9 kcal/mol
Entropy at 298.15 K (vibrations below 60 cm^-1 counted as 60): 679.5 J/(mol K)
Rotational constants (GHz): 0.408, 0.149, 0.126

CCO[C@@H]1COC[C@](C)(/N=C/c2nc(N)n[nH]2)[C@@H](SC(C)=O)C1, C14H23N5O3S:

Frequencies (harmonic, cm-1): 21, 23, 43, 55, 67, 72, 77, 90, 91, 103, 116, 130, 157, 174, 195, 232, 242, 250, 256, 267, 273, 286, 292, 305, 335, 346, 349, 386, 398, 426, 465, 482, 497, 507, 518, 534, 541, 596, 608, 621, 632, 647, 711, 724, 762, 785, 812, 826, 840, 878, 891, 910, 929, 956, 982, 988, 992, 1004, 1024, 1026, 1048, 1068, 1083, 1101, 1114, 1139, 1145, 1150, 1168, 1177, 1186, 1189, 1192, 1203, 1223, 1236, 1285, 1296, 1310, 1325, 1333, 1334, 1348, 1359, 1379, 1394, 1394, 1396, 1407, 1415, 1425, 1435, 1448, 1472, 1483, 1485, 1492, 1493, 1498, 1505, 1507, 1509, 1513, 1534, 1572, 1586, 1655, 1705, 1744, 2987, 2991, 3016, 3021, 3026, 3037, 3040, 3046, 3050, 3073, 3091, 3095, 3106, 3110, 3113, 3128, 3131, 3134, 3136, 3158, 3580, 3620, 3689
Zero-point energy: 239.6 kcal/mol
Entropy at 298.15 K (vibrations below 60 cm^-1 counted as 60): 688.1 J/(mol K)
Rotational constants (GHz): 0.558, 0.116, 0.105